**Effects of one substituent (calculated, isolated molecules, 298.15 K, from a machine-learned potential, ±0.5 kcal/mol)**

Addition of hydrogen cyanide to the carbonyl group with C#N:

{"substituent": "nitro", "molecule": "CC(=O)NCC(=O)c1cccc([N+](=O)[O-])c1", "product": "CC(=O)NCC(O)(C#N)c1cccc([N+](=O)[O-])c1", "reaction_enthalpy_kcal_per_mol": -11.3}
{"substituent": "cyano", "molecule": "CC(=O)NCC(=O)c1cccc(C#N)c1", "product": "CC(=O)NCC(O)(C#N)c1cccc(C#N)c1", "reaction_enthalpy_kcal_per_mol": -11.2}
{"substituent": "trifluoromethyl", "molecule": "CC(=O)NCC(=O)c1cccc(C(F)(F)F)c1", "product": "CC(=O)NCC(O)(C#N)c1cccc(C(F)(F)F)c1", "reaction_enthalpy_kcal_per_mol": -11.0}
{"substituent": "chloro", "molecule": "CC(=O)NCC(=O)c1cccc(Cl)c1", "product": "CC(=O)NCC(O)(C#N)c1cccc(Cl)c1", "reaction_enthalpy_kcal_per_mol": -10.7}
{"substituent": "bromo", "molecule": "CC(=O)NCC(=O)c1cccc(Br)c1", "product": "CC(=O)NCC(O)(C#N)c1cccc(Br)c1", "reaction_enthalpy_kcal_per_mol": -10.7}
{"substituent": "methoxy", "molecule": "COc1cccc(C(=O)CNC(C)=O)c1", "product": "COc1cccc(C(O)(C#N)CNC(C)=O)c1", "reaction_enthalpy_kcal_per_mol": -10.7}
{"substituent": "mercapto", "molecule": "CC(=O)NCC(=O)c1cccc(S)c1", "product": "CC(=O)NCC(O)(C#N)c1cccc(S)c1", "reaction_enthalpy_kcal_per_mol": -10.6}
{"substituent": "ethynyl", "molecule": "C#Cc1cccc(C(=O)CNC(C)=O)c1", "product": "C#Cc1cccc(C(O)(C#N)CNC(C)=O)c1", "reaction_enthalpy_kcal_per_mol": -10.6}
{"substituent": "hydroxymethyl", "molecule": "CC(=O)NCC(=O)c1cccc(CO)c1", "product": "CC(=O)NCC(O)(C#N)c1cccc(CO)c1", "reaction_enthalpy_kcal_per_mol": -10.5}
{"substituent": "fluoro", "molecule": "CC(=O)NCC(=O)c1cccc(F)c1", "product": "CC(=O)NCC(O)(C#N)c1cccc(F)c1", "reaction_enthalpy_kcal_per_mol": -10.5}
{"substituent": "vinyl", "molecule": "C=Cc1cccc(C(=O)CNC(C)=O)c1", "product": "C=Cc1cccc(C(O)(C#N)CNC(C)=O)c1", "reaction_enthalpy_kcal_per_mol": -10.4}
{"substituent": "methoxycarbonyl", "molecule": "COC(=O)c1cccc(C(=O)CNC(C)=O)c1", "product": "COC(=O)c1cccc(C(O)(C#N)CNC(C)=O)c1", "reaction_enthalpy_kcal_per_mol": -10.4}
{"substituent": "H", "molecule": "CC(=O)NCC(=O)c1ccccc1", "product": "CC(=O)NCC(O)(C#N)c1ccccc1", "reaction_enthalpy_kcal_per_mol": -10.3}
{"substituent": "methyl", "molecule": "CC(=O)NCC(=O)c1cccc(C)c1", "product": "CC(=O)NCC(O)(C#N)c1cccc(C)c1", "reaction_enthalpy_kcal_per_mol": -10.2}
{"substituent": "dimethylamino", "molecule": "CC(=O)NCC(=O)c1cccc(N(C)C)c1", "product": "CC(=O)NCC(O)(C#N)c1cccc(N(C)C)c1", "reaction_enthalpy_kcal_per_mol": -10.2}
{"substituent": "hydroxy", "molecule": "CC(=O)NCC(=O)c1cccc(O)c1", "product": "CC(=O)NCC(O)(C#N)c1cccc(O)c1", "reaction_enthalpy_kcal_per_mol": -9.9}
{"substituent": "tert-butyl", "molecule": "CC(=O)NCC(=O)c1cccc(C(C)(C)C)c1", "product": "CC(=O)NCC(O)(C#N)c1cccc(C(C)(C)C)c1", "reaction_enthalpy_kcal_per_mol": -9.8}
{"substituent": "methylthio", "molecule": "CSc1cccc(C(=O)CNC(C)=O)c1", "product": "CSc1cccc(C(O)(C#N)CNC(C)=O)c1", "reaction_enthalpy_kcal_per_mol": -9.7}
{"substituent": "aminomethyl", "molecule": "CC(=O)NCC(=O)c1cccc(CN)c1", "product": "CC(=O)NCC(O)(C#N)c1cccc(CN)c1", "reaction_enthalpy_kcal_per_mol": -9.2}
{"substituent": "cyclopropyl", "molecule": "CC(=O)NCC(=O)c1cccc(C2CC2)c1", "product": "CC(=O)NCC(O)(C#N)c1cccc(C2CC2)c1", "reaction_enthalpy_kcal_per_mol": -8.3}

Bond dissociation enthalpy:

{"substituent": "cyclopropyl", "molecule": "Nc1ccc(CNC(=O)CC2CC2)cc1", "product": "Nc1ccc([CH]NC(=O)CC2CC2)cc1 + [H]", "bond_dissociation_enthalpy_kcal_per_mol": 82.1}
{"substituent": "dimethylamino", "molecule": "CN(C)CC(=O)NCc1ccc(N)cc1", "product": "CN(C)CC(=O)N[CH]c1ccc(N)cc1 + [H]", "bond_dissociation_enthalpy_kcal_per_mol": 82.2}
{"substituent": "H", "molecule": "CC(=O)NCc1ccc(N)cc1", "product": "CC(=O)N[CH]c1ccc(N)cc1 + [H]", "bond_dissociation_enthalpy_kcal_per_mol": 82.6}
{"substituent": "ethyl", "molecule": "CCCC(=O)NCc1ccc(N)cc1", "product": "CCCC(=O)N[CH]c1ccc(N)cc1 + [H]", "bond_dissociation_enthalpy_kcal_per_mol": 82.7}
{"substituent": "tert-butyl", "molecule": "CC(C)(C)CC(=O)NCc1ccc(N)cc1", "product": "CC(C)(C)CC(=O)N[CH]c1ccc(N)cc1 + [H]", "bond_dissociation_enthalpy_kcal_per_mol": 83.0}
{"substituent": "difluoromethyl", "molecule": "Nc1ccc(CNC(=O)CC(F)F)cc1", "product": "Nc1ccc([CH]NC(=O)CC(F)F)cc1 + [H]", "bond_dissociation_enthalpy_kcal_per_mol": 85.5}

{"substituent": "acetyl", "molecule": "CC(=O)C(O)Cc1ccccc1", "product": "CC(=O)[C](O)Cc1ccccc1 + [H]", "bond_dissociation_enthalpy_kcal_per_mol": 79.4}
{"substituent": "vinyl", "molecule": "C=CC(O)Cc1ccccc1", "product": "C=C[C](O)Cc1ccccc1 + [H]", "bond_dissociation_enthalpy_kcal_per_mol": 79.9}
{"substituent": "4-fluorophenyl", "molecule": "OC(Cc1ccccc1)c1ccc(F)cc1", "product": "O[C](Cc1ccccc1)c1ccc(F)cc1 + [H]", "bond_dissociation_enthalpy_kcal_per_mol": 85.8}
{"substituent": "cyano", "molecule": "N#CC(O)Cc1ccccc1", "product": "N#C[C](O)Cc1ccccc1 + [H]", "bond_dissociation_enthalpy_kcal_per_mol": 87.4}
{"substituent": "trimethylsilyl", "molecule": "C[Si](C)(C)C(O)Cc1ccccc1", "product": "C[Si](C)(C)[C](O)Cc1ccccc1 + [H]", "bond_dissociation_enthalpy_kcal_per_mol": 89.3}
{"substituent": "chloromethyl", "molecule": "OC(CCl)Cc1ccccc1", "product": "O[C](CCl)Cc1ccccc1 + [H]", "bond_dissociation_enthalpy_kcal_per_mol": 92.6}
{"substituent": "dimethylamino", "molecule": "CN(C)C(O)Cc1ccccc1", "product": "CN(C)[C](O)Cc1ccccc1 + [H]", "bond_dissociation_enthalpy_kcal_per_mol": 92.9}
{"substituent": "cyclopropyl", "molecule": "OC(Cc1ccccc1)C1CC1", "product": "O[C](Cc1ccccc1)C1CC1 + [H]", "bond_dissociation_enthalpy_kcal_per_mol": 93.1}
{"substituent": "methoxymethyl", "molecule": "COCC(O)Cc1ccccc1", "product": "COC[C](O)Cc1ccccc1 + [H]", "bond_dissociation_enthalpy_kcal_per_mol": 94.1}
{"substituent": "methyl", "molecule": "CC(O)Cc1ccccc1", "product": "C[C](O)Cc1ccccc1 + [H]", "bond_dissociation_enthalpy_kcal_per_mol": 94.3}
{"substituent": "difluoromethyl", "molecule": "OC(Cc1ccccc1)C(F)F", "product": "O[C](Cc1ccccc1)C(F)F + [H]", "bond_dissociation_enthalpy_kcal_per_mol": 94.6}
{"substituent": "ethyl", "molecule": "CCC(O)Cc1ccccc1", "product": "CC[C](O)Cc1ccccc1 + [H]", "bond_dissociation_enthalpy_kcal_per_mol": 94.6}
{"substituent": "fluoromethyl", "molecule": "OC(CF)Cc1ccccc1", "product": "O[C](CF)Cc1ccccc1 + [H]", "bond_dissociation_enthalpy_kcal_per_mol": 94.7}
{"substituent": "cyanomethyl", "molecule": "N#CCC(O)Cc1ccccc1", "product": "N#CC[C](O)Cc1ccccc1 + [H]", "bond_dissociation_enthalpy_kcal_per_mol": 95.2}
{"substituent": "hydroxy", "molecule": "OC(O)Cc1ccccc1", "product": "O[C](O)Cc1ccccc1 + [H]", "bond_dissociation_enthalpy_kcal_per_mol": 96.9}
{"substituent": "methoxy", "molecule": "COC(O)Cc1ccccc1", "product": "CO[C](O)Cc1ccccc1 + [H]", "bond_dissociation_enthalpy_kcal_per_mol": 97.7}